Bond strengths (computed, isolated molecules, 298.15 K, ±0.5 kcal/mol)

**C=C(C)C1CCN=N1**

bond	radicals formed	bond dissociation enthalpy (kcal/mol)
C-H	C=C(C)[C]1CCN=N1 + [H] (hydrogen atom)	75.2
C-C	C=[C]C + [CH]1CCN=N1	84.4
C-H	C=C(C)C1C[CH]N=N1 + [H] (hydrogen atom)	86.0
C-H	[CH2]C(=C)C1CCN=N1 + [H] (hydrogen atom)	88.9
C-H	C=C(C)C1[CH]CN=N1 + [H] (hydrogen atom)	98.2
C-C	C=[C]C1CCN=N1 + [CH3] (methyl radical)	99.4
C-H	[CH]=C(C)C1CCN=N1 + [H] (hydrogen atom)	111.8

**C=CC1CCN=N1**

bond	radicals formed	bond dissociation enthalpy (kcal/mol)
C-H	C=C[C]1CCN=N1 + [H] (hydrogen atom)	74.5
C-C	[CH]=C (vinyl radical) + [CH]1CCN=N1	86.3
C-H	C=CC1C[CH]N=N1 + [H] (hydrogen atom)	86.3
C-H	C=CC1[CH]CN=N1 + [H] (hydrogen atom)	98.7
C-H	C=[C]C1CCN=N1 + [H] (hydrogen atom)	107.9
C-H	[CH]=CC1CCN=N1 + [H] (hydrogen atom)	111.1

**CC(=O)NC1CCN=N1**

bond	radicals formed	bond dissociation enthalpy (kcal/mol)
C-H	CC(=O)N[C]1CCN=N1 + [H] (hydrogen atom)	77.3
C-N	CC([NH])=O + [CH]1CCN=N1	82.7
C-H	CC(=O)NC1C[CH]N=N1 + [H] (hydrogen atom)	85.9
C-C	[CH3] (methyl radical) + O=[C]NC1CCN=N1	89.0
C-N	C[C]=O (acetyl radical) + [NH]C1CCN=N1	95.3
C-H	[CH2]C(=O)NC1CCN=N1 + [H] (hydrogen atom)	98.3
C-H	CC(=O)NC1[CH]CN=N1 + [H] (hydrogen atom)	99.2
N-H	CC(=O)[N]C1CCN=N1 + [H] (hydrogen atom)	107.0

**CC(C)(C)C1CCN=N1**

bond	radicals formed	bond dissociation enthalpy (kcal/mol)
C-C	C[C](C)C (tert-butyl radical) + [CH]1CCN=N1	73.6
C-H	CC(C)(C)[C]1CCN=N1 + [H] (hydrogen atom)	83.4
C-H	CC(C)(C)C1C[CH]N=N1 + [H] (hydrogen atom)	85.7
C-C	[CH3] (methyl radical) + C[C](C)C1CCN=N1	86.8
C-H	CC(C)(C)C1[CH]CN=N1 + [H] (hydrogen atom)	97.8
C-H	[CH2]C(C)(C)C1CCN=N1 + [H] (hydrogen atom)	102.4

**CC(C)C1CCN=N1**

bond	radicals formed	bond dissociation enthalpy (kcal/mol)
C-C	C[CH]C (isopropyl radical) + [CH]1CCN=N1	75.0
C-H	CC(C)[C]1CCN=N1 + [H] (hydrogen atom)	83.4
C-H	CC(C)C1C[CH]N=N1 + [H] (hydrogen atom)	86.1
C-C	[CH3] (methyl radical) + C[CH]C1CCN=N1	88.2
C-H	C[C](C)C1CCN=N1 + [H] (hydrogen atom)	96.7
C-H	CC(C)C1[CH]CN=N1 + [H] (hydrogen atom)	98.3
C-H	[CH2]C(C)C1CCN=N1 + [H] (hydrogen atom)	101.8

**COC(=O)C1CCN=N1**

bond	radicals formed	bond dissociation enthalpy (kcal/mol)
C-C	CO[C]=O + [CH]1CCN=N1	77.6
C-H	COC(=O)[C]1CCN=N1 + [H] (hydrogen atom)	84.0
C-H	COC(=O)C1C[CH]N=N1 + [H] (hydrogen atom)	85.9
C-O	[CH3] (methyl radical) + [O]C(=O)C1CCN=N1	89.4
C-H	COC(=O)C1[CH]CN=N1 + [H] (hydrogen atom)	99.9
C-H	[CH2]OC(=O)C1CCN=N1 + [H] (hydrogen atom)	99.9
C-O	C[O] (methoxy radical) + O=[C]C1CCN=N1	101.2